**Computed isomers of C15H21F3N2O2SSi (gas phase, 298.15 K, ±0.3 kcal/mol)**

isomer: relative enthalpy (kcal/mol)
C[Si](C)(C)[C@H]1CCOC[C@H]1Nc1cc(C#N)c(COC(F)(F)F)s1: 0.0
C[Si](C)(C)[C@H]1CCOC[C@@H]1Nc1cc(C#N)c(COC(F)(F)F)s1: 0.3